Calculated conformers (gas phase, atoms numbered as in the SMILES, hydrogens last, ±0.1 kcal/mol)

O=C/C=C\C=C\Cl:

{"conformer": "1", "shape": "O1-C2-C3-C4 179°; C3-C4-C5-C6 -180°", "energy_above_the_lowest_kcal_per_mol": 0.00}
{"conformer": "2", "shape": "O1-C2-C3-C4 -171°; C3-C4-C5-C6 44°", "energy_above_the_lowest_kcal_per_mol": 2.98}
{"conformer": "3", "shape": "O1-C2-C3-C4 -6°; C3-C4-C5-C6 6°", "energy_above_the_lowest_kcal_per_mol": 4.15}

C[C@@H](Br)CCS:

{"conformer": "1", "shape": "C1-C2-C4-C5 -179°; C2-C4-C5-S6 -57°; C4-C5-S6-H15 79°", "energy_above_the_lowest_kcal_per_mol": 0.00}
{"conformer": "2", "shape": "C1-C2-C4-C5 176°; C2-C4-C5-S6 -61°; C4-C5-S6-H15 -68°", "energy_above_the_lowest_kcal_per_mol": 0.37}
{"conformer": "3", "shape": "C1-C2-C4-C5 174°; C2-C4-C5-S6 -177°; C4-C5-S6-H15 -68°", "energy_above_the_lowest_kcal_per_mol": 1.02}
{"conformer": "4", "shape": "C1-C2-C4-C5 176°; C2-C4-C5-S6 -65°; C4-C5-S6-H15 171°", "energy_above_the_lowest_kcal_per_mol": 1.36}
{"conformer": "5", "shape": "C1-C2-C4-C5 61°; C2-C4-C5-S6 58°; C4-C5-S6-H15 61°", "energy_above_the_lowest_kcal_per_mol": 1.45}

CC(C)COC(=O)c1cccc(Cl)c1:

{"conformer": "1", "shape": "C1-C2-C4-O5 179°; C2-C4-O5-C6 -84°; C4-O5-C6-O7 -2°; O5-C6-C8-C9 178°", "energy_above_the_lowest_kcal_per_mol": 0.00}
{"conformer": "2", "shape": "C1-C2-C4-O5 62°; C2-C4-O5-C6 -179°; C4-O5-C6-O7 0°; O5-C6-C8-C9 180°", "energy_above_the_lowest_kcal_per_mol": 0.00}
{"conformer": "3", "shape": "C1-C2-C4-O5 -179°; C2-C4-O5-C6 84°; C4-O5-C6-O7 1°; O5-C6-C8-C9 2°", "energy_above_the_lowest_kcal_per_mol": 0.10}
{"conformer": "4", "shape": "C1-C2-C4-O5 -62°; C2-C4-O5-C6 178°; C4-O5-C6-O7 0°; O5-C6-C8-C9 0°", "energy_above_the_lowest_kcal_per_mol": 0.15}
{"conformer": "5", "shape": "C1-C2-C4-O5 62°; C2-C4-O5-C6 179°; C4-O5-C6-O7 0°; O5-C6-C8-C9 -179°", "energy_above_the_lowest_kcal_per_mol": 0.24}

CS(=O)(=O)[C@@H]1NCO[C@@H]2CC[C@@H](O[C@@H](C(N)=O)c3ccc[nH]3)N[C@H]12:

{"conformer": "1", "shape": "C1-S2-C5-N6 56°; C11-C12-O13-C14 169°; C12-O13-C14-C15 63°; O13-C14-C15-N16 35°; C14-C15-N16-H39 167°; S2 on C5 equatorial; C10 on C9 equatorial; N23 on C24 axial; O8 on C9 axial; O13 on C12 axial; C5 on C24 equatorial", "energy_above_the_lowest_kcal_per_mol": 0.00}
{"conformer": "2", "shape": "C1-S2-C5-N6 58°; C11-C12-O13-C14 -154°; C12-O13-C14-C15 -70°; O13-C14-C15-N16 -75°; C14-C15-N16-H39 159°; S2 on C5 equatorial; C10 on C9 equatorial; N23 on C24 axial; O8 on C9 axial; O13 on C12 axial; C5 on C24 equatorial; hydrogen bond N16-H···O3 2.12 Å; hydrogen bond N22-H···O17 2.01 Å; hydrogen bond N23-H···O17 2.22 Å", "energy_above_the_lowest_kcal_per_mol": 0.13}
{"conformer": "3", "shape": "C1-S2-C5-N6 61°; C11-C12-O13-C14 -82°; C12-O13-C14-C15 160°; O13-C14-C15-N16 8°; C14-C15-N16-H39 173°; S2 on C5 equatorial; C10 on C9 equatorial; N23 on C24 axial; O8 on C9 axial; O13 on C12 axial; C5 on C24 equatorial; hydrogen bond N22-H···O17 2.29 Å", "energy_above_the_lowest_kcal_per_mol": 1.83}
{"conformer": "4", "shape": "C1-S2-C5-N6 -155°; C11-C12-O13-C14 -165°; C12-O13-C14-C15 100°; O13-C14-C15-N16 154°; C14-C15-N16-H39 -180°; S2 on C5 equatorial; C10 on C9 equatorial; N23 on C24 axial; O8 on C9 axial; O13 on C12 axial; C5 on C24 equatorial; hydrogen bond N22-H···O4 2.00 Å", "energy_above_the_lowest_kcal_per_mol": 3.62}
{"conformer": "5", "shape": "C1-S2-C5-N6 -53°; C11-C12-O13-C14 -88°; C12-O13-C14-C15 153°; O13-C14-C15-N16 5°; C14-C15-N16-H39 173°; S2 on C5 equatorial; C10 on C9 equatorial; N23 on C24 axial; O8 on C9 axial; O13 on C12 axial; C5 on C24 equatorial; hydrogen bond N22-H···O17 2.27 Å; hydrogen bond N23-H···O3 2.11 Å", "energy_above_the_lowest_kcal_per_mol": 6.95}

CS(=O)(=O)[C@@H]1NCO[C@@H]2CC[C@@H](O[C@H](C(N)=O)c3ccc[nH]3)N[C@H]12:

{"conformer": "1", "shape": "C1-S2-C5-N6 -56°; C11-C12-O13-C14 60°; C12-O13-C14-C15 -121°; O13-C14-C15-N16 -5°; C14-C15-N16-H39 -173°; S2 on C5 equatorial; C10 on C9 equatorial; N23 on C24 axial; O8 on C9 axial; O13 on C12 axial; C5 on C24 equatorial; hydrogen bond N22-H···O17 2.17 Å; hydrogen bond N23-H···O3 2.19 Å", "energy_above_the_lowest_kcal_per_mol": 0.00}
{"conformer": "2", "shape": "C1-S2-C5-N6 -53°; C11-C12-O13-C14 -152°; C12-O13-C14-C15 -140°; O13-C14-C15-N16 8°; C14-C15-N16-H39 168°; hydrogen bond N22-H···O17 2.12 Å; hydrogen bond N23-H···O4 2.08 Å", "energy_above_the_lowest_kcal_per_mol": 3.03}
{"conformer": "3", "shape": "C1-S2-C5-N6 -62°; C11-C12-O13-C14 -169°; C12-O13-C14-C15 178°; O13-C14-C15-N16 -153°; C14-C15-N16-H39 23°; hydrogen bond N22-H···O3 1.96 Å", "energy_above_the_lowest_kcal_per_mol": 5.28}
{"conformer": "4", "shape": "C1-S2-C5-N6 162°; C11-C12-O13-C14 -96°; C12-O13-C14-C15 -174°; O13-C14-C15-N16 -26°; C14-C15-N16-H39 171°; hydrogen bond N23-H···O4 2.30 Å", "energy_above_the_lowest_kcal_per_mol": 5.87}
{"conformer": "5", "shape": "C1-S2-C5-N6 163°; C11-C12-O13-C14 -115°; C12-O13-C14-C15 -72°; O13-C14-C15-N16 -21°; C14-C15-N16-H39 -13°; hydrogen bond N23-H···O4 2.29 Å", "energy_above_the_lowest_kcal_per_mol": 5.93}

CC(C)c1ccnc(CCCc2nnn[nH]2)c1:

{"conformer": "1", "shape": "C1-C2-C4-C5 61°; N7-C8-C9-C10 -93°; C8-C9-C10-C11 58°; C9-C10-C11-C12 59°; C10-C11-C12-N13 102°; hydrogen bond N16-H···N7 1.97 Å", "energy_above_the_lowest_kcal_per_mol": 0.00}
{"conformer": "2", "shape": "C1-C2-C4-C5 135°; N7-C8-C9-C10 93°; C8-C9-C10-C11 -58°; C9-C10-C11-C12 -59°; C10-C11-C12-N13 -102°; hydrogen bond N16-H···N7 1.96 Å", "energy_above_the_lowest_kcal_per_mol": 0.18}